Calculated electron affinities of radicals (gas phase, 298.15 K, ±2 kJ/mol)

{"radical": "CC(C)c1c([O])cccc1Br", "anion": "CC(C)c1c([O-])cccc1Br", "electron_affinity_kj_per_mol": 255}
{"radical": "CC1=N[N]C(S)=C1", "anion": "Cc1cc(S)[n-]n1", "electron_affinity_kj_per_mol": 261}